Reaction thermochemistry (computed, isolated molecules, 298.15 K, ±1 kcal/mol)

{"reaction": "C=CCc1ccc(SC)c2cnc(NC(C)=O)nc12 + hydrogen bromide, Br ⇌ CSc1ccc(CC(C)Br)c2nc(NC(C)=O)ncc12", "reaction_enthalpy_kcal_per_mol": -19.8, "gibbs_energy_of_reaction_kcal_per_mol": -8.7}
{"reaction": "C=CCc1ccc(SC)c2cnc(NC(C)=O)nc12 + 1,3-butadiene, C=CC=C ⇌ CSc1ccc(CC2CC=CCC2)c2nc(NC(C)=O)ncc12", "reaction_enthalpy_kcal_per_mol": -40.4, "gibbs_energy_of_reaction_kcal_per_mol": -25.1}
{"reaction": "C=CCc1ccc(SC)c2cnc(NC(C)=O)nc12 + chlorine, ClCl ⇌ C=CCc1ccc(SCCl)c2cnc(NC(C)=O)nc12 + hydrogen chloride, Cl", "reaction_enthalpy_kcal_per_mol": -26.2, "gibbs_energy_of_reaction_kcal_per_mol": -25.3}
{"reaction": "C=CCc1ccc(SC)c2cnc(NC(C)=O)nc12 + hydrogen, [H][H] ⇌ CCCc1ccc(SC)c2cnc(NC(C)=O)nc12", "reaction_enthalpy_kcal_per_mol": -29.8, "gibbs_energy_of_reaction_kcal_per_mol": -21.4}
{"reaction": "C=CCc1ccc(SC)c2cnc(NC(C)=O)nc12 + bromine, BrBr ⇌ CSc1ccc(CC(Br)CBr)c2nc(NC(C)=O)ncc12", "reaction_enthalpy_kcal_per_mol": -29.4, "gibbs_energy_of_reaction_kcal_per_mol": -17.6}
{"reaction": "C=CCc1ccc(SC)c2cnc(NC(C)=O)nc12 + chlorine, ClCl ⇌ C=CCc1c(Cl)cc(SC)c2cnc(NC(C)=O)nc12 + hydrogen chloride, Cl", "reaction_enthalpy_kcal_per_mol": -29.2, "gibbs_energy_of_reaction_kcal_per_mol": -28.6}
{"reaction": "C=CCc1ccc(SC)c2cnc(NC(C)=O)nc12 + water, O ⇌ C=CCc1ccc(SC)c2cnc(N)nc12 + acetic acid, CC(=O)O", "reaction_enthalpy_kcal_per_mol": -1.2, "gibbs_energy_of_reaction_kcal_per_mol": -3.8}
{"reaction": "C=CCc1ccc(SC)c2cnc(NC(C)=O)nc12 + chlorine, ClCl ⇌ C=CCc1cc(Cl)c(SC)c2cnc(NC(C)=O)nc12 + hydrogen chloride, Cl", "reaction_enthalpy_kcal_per_mol": -27.1, "gibbs_energy_of_reaction_kcal_per_mol": -26.6}